# Bonds broken and formed (calculated, isolated molecules, 298.15 K, bond dissociation enthalpies in kJ/mol, ±3 kJ/mol)

N#CCNc1ccn[nH]1 + F -> Fc1ccn[nH]1 + N#CCN; broken C-N in N#CCNc1ccn[nH]1 442.2, F-H in F 570.3; formed C-F in Fc1ccn[nH]1 535.6, N-H in N#CCN 429.6; ΔH 1012.5 - 965.2 = 47.3 kJ/mol

N#CCOC(=O)c1csnc1C(=O)NC(N)=O + ClCl -> Cl + N#CC(Cl)OC(=O)c1csnc1C(=O)NC(N)=O; broken H-C in N#CCOC(=O)c1csnc1C(=O)NC(N)=O 381.6, Cl-Cl in ClCl 242.0; formed H-Cl in Cl 431.1, C-Cl in N#CC(Cl)OC(=O)c1csnc1C(=O)NC(N)=O 287.2; ΔH 623.6 - 718.3 = -94.7 kJ/mol

N#CCOc1c(O)ncc2[nH]nnc12 + Cl -> N#CC(Cl)Oc1c(O)ncc2[nH]nnc12 + [H][H]; broken C-H in N#CCOc1c(O)ncc2[nH]nnc12 373.6, Cl-H in Cl 431.1; formed C-Cl in N#CC(Cl)Oc1c(O)ncc2[nH]nnc12 290.9, H-H in [H][H] 435.4; ΔH 804.7 - 726.3 = 78.4 kJ/mol